## Effects of one substituent, computed (isolated molecules, 298.15 K, ±2 kJ/mol)

### Bond dissociation enthalpy

| substituent | molecule | product | bond dissociation enthalpy (kJ/mol) |
| --- | --- | --- | --- |
| propynyl | C=COCC(=C)C#CC | [CH2]OC=C + C=[C]C#CC | 373.7 |
| 4-nitrophenyl | C=COCC(=C)c1ccc([N+](=O)[O-])cc1 | [CH2]OC=C + C=[C]c1ccc([N+](=O)[O-])cc1 | 375.3 |
| 4-methylphenyl | C=COCC(=C)c1ccc(C)cc1 | [CH2]OC=C + C=[C]c1ccc(C)cc1 | 380.1 |
| 4-fluorophenyl | C=COCC(=C)c1ccc(F)cc1 | [CH2]OC=C + C=[C]c1ccc(F)cc1 | 382.3 |
| trifluoromethoxy | C=COCC(=C)OC(F)(F)F | [CH2]OC=C + C=[C]OC(F)(F)F | 419.8 |

| substituent | molecule | product | bond dissociation enthalpy (kJ/mol) |
| --- | --- | --- | --- |
| formyl | CSCOC(=O)C(O)C=O | CS[CH]OC(=O)C(O)C=O + [H] | 397.1 |
| vinyl | C=CC(O)C(=O)OCSC | C=CC(O)C(=O)O[CH]SC + [H] | 397.1 |
| hydroxy | CSCOC(=O)C(O)O | CS[CH]OC(=O)C(O)O + [H] | 397.2 |
| carbamoyl | CSCOC(=O)C(O)C(N)=O | CS[CH]OC(=O)C(O)C(N)=O + [H] | 400.3 |
| methyl | CSCOC(=O)C(C)O | CS[CH]OC(=O)C(C)O + [H] | 402.3 |

### Imine formation with methylamine with CN

| substituent | molecule | product | reaction enthalpy (kJ/mol) |
| --- | --- | --- | --- |
| ethynyl | C#CC(=O)CC(=C)C | C#CC(CC(=C)C)=NC + O | -25.4 |
| 4-nitrophenyl | C=C(C)CC(=O)c1ccc([N+](=O)[O-])cc1 | C=C(C)CC(=NC)c1ccc([N+](=O)[O-])cc1 + O | -10.1 |
| vinyl | C=CC(=O)CC(=C)C | C=CC(CC(=C)C)=NC + O | -8.9 |
| fluoromethyl | C=C(C)CC(=O)CF | C=C(C)CC(CF)=NC + O | -7.6 |
| cyclopropyl | C=C(C)CC(=O)C1CC1 | C=C(C)CC(=NC)C1CC1 + O | 6.1 |